Bonds broken and formed (computed, gas phase, 298.15 K, bond dissociation enthalpies in kJ/mol, from a machine-learned potential, ±1.8 kJ/mol)

CO[SiH2]C(C)=O + hydrogen, [H][H] → methanol, CO + CC(=O)[SiH3]
Broken: O-Si in CO[SiH2]C(C)=O 466.4, H-H in hydrogen, [H][H] 435.4
Formed: O-H in methanol, CO 438.1, Si-H in CC(=O)[SiH3] 372.3
ΔH = 901.8 - 810.4 = 91.4 kJ/mol

CO[SiH2]C(C)C + bromine, BrBr → CC(C)Br + CO[SiH2]Br
Broken: C-Si in CO[SiH2]C(C)C 356.6, Br-Br in bromine, BrBr 192.5
Formed: C-Br in CC(C)Br 297.8, Si-Br in CO[SiH2]Br 413.2
ΔH = 549.1 - 711.0 = -161.9 kJ/mol